Bonds broken and formed (computed, isolated molecules, 298.15 K, bond dissociation enthalpies in kJ/mol, ±1.9 kJ/mol):

OB(O)C(O)S + [H][H] -> OB(O)CS + O; broken C-O in OB(O)C(O)S 337.5, H-H in [H][H] 435.4; formed C-H in OB(O)CS 362.7, O-H in O 496.4; ΔH 772.9 - 859.1 = -86.2 kJ/mol

CS(=O)(=O)C=CCCO + N -> NCCO + C=CS(C)(=O)=O; broken C-C in CS(=O)(=O)C=CCCO 430.7, N-H in N 448.6; formed C-N in NCCO 368.7, C-H in C=CS(C)(=O)=O 464.6; ΔH 879.3 - 833.3 = 46.0 kJ/mol